Calculated geometry (isolated molecules, Å, at the energy minimum):

C[C@H](Cl)[C@@H](O)Cc1ccc([C@H](C)C(C)(C)C)cc1, C16H25ClO

43
C[C@H](Cl)[C@@H](O)Cc1ccc([C@H](C)C(C)(C)C)cc1
H -1.0881 1.1466 3.4897
C -3.5824 0.1978 3.1944
H -4.3775 -0.2974 2.6428
H 0.9640 -0.0102 4.1412
C 0.4792 -1.5835 1.2390
H -0.1696 1.9137 -1.6417
H 0.2113 -1.5769 3.8644
C 0.1570 1.7987 -2.6748
H 1.2641 1.5693 2.1523
C 0.2370 -0.5401 3.5252
C 1.2758 -0.3186 -0.6772
C 1.4412 0.7808 0.1685
H 1.6294 0.8919 -4.7593
H -1.5516 -0.7850 5.4620
C 0.6292 -0.4790 2.0754
H -1.6316 -0.1111 -3.4205
H -1.1675 -0.4005 -1.7418
C 0.8002 -1.5019 -0.1114
C -0.8312 -0.4757 -2.7752
C 1.1200 0.7022 1.5189
H 0.6786 -2.3753 -0.7400
H -0.6702 -1.5314 -3.0030
C 2.9518 0.4133 -2.3962
C 0.8070 0.2296 -4.4930
H 0.1081 -2.5144 1.6491
H 1.0923 -0.7918 -4.7523
Cl -2.4697 -2.2485 3.5357
H -0.6397 2.1725 -3.3195
C 0.4425 0.3363 -3.0110
C -1.1257 0.0986 3.8000
H -3.4795 1.2170 2.8197
H 2.9300 1.4758 -2.1578
H -1.9945 -0.5884 1.9608
H 1.6938 -1.2987 -2.4879
H 1.0313 2.4304 -2.8338
H -0.0507 0.5050 -5.1077
O -1.4021 0.1251 5.1853
H 3.7120 -0.0491 -1.7677
C -2.2700 -0.5300 3.0114
C 1.5996 -0.2594 -2.1549
H 3.2657 0.3107 -3.4327
H 1.8302 1.7105 -0.2236
H -3.8501 0.2414 4.2471

Rotational constants (GHz): 0.746, 0.169, 0.160

C[C@H](Cl)[C@H](O)Cc1ccc([C@H](C)C(C)(C)C)cc1, C16H25ClO

43
C[C@H](Cl)[C@H](O)Cc1ccc([C@H](C)C(C)(C)C)cc1
H -0.8106 2.8314 -0.5328
H -2.2365 -0.2746 -2.2022
H 3.0644 -0.4381 1.7126
O 3.6604 -1.1388 1.9982
H -3.6655 0.5052 -1.5086
C 1.4993 -1.2984 0.0020
C -2.9551 3.1010 -2.1312
H 1.3029 1.9769 -0.8841
C -0.7900 -0.5001 0.0419
H -0.3361 2.8687 -2.9039
C 1.9869 -2.6731 2.7562
H -1.8879 1.9356 1.5312
H -2.4265 4.0225 -1.8796
C -0.3948 0.7787 -0.3608
H -1.3981 2.0351 -4.0404
C -2.4042 1.9577 0.5721
H 1.7858 -2.8925 4.8854
H 3.3739 -2.2348 -0.4041
C -2.0409 1.8834 -1.9836
C 2.5637 -2.6838 4.1548
H -3.3003 3.1824 -3.1626
H -1.8356 -0.7082 0.2233
Cl 1.2366 -4.2777 2.4285
H 3.3333 -3.4500 4.2384
H -3.8356 3.0270 -1.4943
H 2.9458 0.1705 -0.5950
C 2.5136 -2.3808 0.2497
H -3.0938 1.1147 0.5499
C -1.3879 1.9013 -0.5696
H 1.1726 -1.9539 2.6748
C 0.9659 0.9963 -0.5719
H -0.2915 1.1068 -3.0262
C 0.1373 -1.5196 0.2176
H -2.9941 2.8707 0.5300
H 3.0103 -1.7156 4.3695
C -0.9481 1.9760 -3.0486
C 3.0412 -2.3778 1.6894
H -0.1962 -2.5020 0.5281
H 2.0872 -3.3577 0.0297
H 3.8261 -3.1311 1.7757
H -3.3154 0.6711 -3.2246
C -2.8598 0.6185 -2.2345
C 1.8976 -0.0232 -0.4005

Rotational constants (GHz): 0.830, 0.160, 0.153

C[C@@H](Cl)CC[C@@](C)(CB(O)O)/C(=C\c1onnc1Cl)C(=O)O, C12H17BCl2N2O5

39
C[C@@H](Cl)CC[C@@](C)(CB(O)O)/C(=C\c1onnc1Cl)C(=O)O
H -3.0855 -0.2001 4.2285
H 2.0026 0.3383 0.7228
H -0.6823 0.2119 3.7195
N 2.6113 3.2128 1.3899
C -0.2348 -1.6845 -0.9253
C 1.6785 -0.4185 0.0144
C 0.5456 2.0167 -1.3328
H 1.2536 -1.4765 -3.9493
H 2.2710 -0.3335 -0.8958
H 0.5085 -1.3485 2.2394
C -1.2596 0.7141 -2.1979
C 0.1788 -0.3269 -0.3119
H 0.0848 -2.4636 -0.2271
O -1.1268 1.4211 -3.3355
C -0.5396 -1.1244 2.0408
H -3.1717 -1.3531 2.8913
H -0.3400 0.9076 1.3754
Cl -0.8623 -1.9417 4.5925
C 2.7614 3.1665 -0.7527
O -2.2600 0.0862 -1.9513
H 1.8951 -1.3875 0.4615
H -1.3234 -1.7590 -0.9707
N 3.3464 3.5425 0.4256
H -1.0170 -2.0528 1.7233
C -0.0895 0.8320 -1.2718
C -1.1818 -0.6799 3.3445
Cl 3.4663 3.4544 -2.2644
C 1.5870 2.5443 -0.4645
H -1.7005 0.0546 0.6562
B 0.3275 -2.0574 -2.3497
H -1.9606 1.3124 -3.8095
O 0.1584 -3.2969 -2.9020
H 0.2657 2.6955 -2.1272
H -2.8888 0.3641 2.5663
H -0.3238 -3.9030 -2.3401
O 0.9894 -1.1284 -3.0942
C -2.6754 -0.4536 3.2541
C -0.6578 -0.0524 0.9607
O 1.4495 2.5671 0.8668

Rotational constants (GHz): 0.255, 0.158, 0.117

C[C@@H](Cl)CC[C@](C)(CB(O)O)/C(=C\c1onnc1Cl)C(=O)O, C12H17BCl2N2O5

39
C[C@@H](Cl)CC[C@](C)(CB(O)O)/C(=C\c1onnc1Cl)C(=O)O
H -1.5219 2.8017 -2.1078
O 2.8603 -0.2822 -3.3047
C 0.8299 1.8445 0.0944
C 0.1411 -0.5398 0.6314
H -0.8607 -0.2530 0.3170
H 2.5891 0.3299 1.5363
C 1.1714 0.3425 -0.0997
H 3.3363 0.6212 -0.0220
O 2.8649 1.6108 -2.1235
C -1.5167 -2.4452 -1.7268
H -0.8435 -1.2035 3.8892
H 1.0817 -1.0074 2.5188
Cl -1.2222 -2.8269 2.2702
H 0.5867 -0.9356 -3.3367
C 2.3890 0.3871 -2.4221
H 1.6174 2.4419 -0.3628
O -0.6249 2.5937 -1.8347
N -3.1602 -1.1027 -1.3823
C 1.2041 -0.0199 -1.5849
O -1.7135 2.4041 0.2191
B -0.5603 2.2942 -0.5102
C -1.0290 -1.1212 2.8206
H 3.5871 1.7688 -2.7458
H -3.1461 -0.8644 3.1102
H -2.5866 -0.3256 1.5315
N -2.8378 -2.3166 -1.3926
C 2.5628 0.0506 0.4847
C -1.0071 -1.2008 -1.9153
H -1.6075 2.1724 1.1411
Cl -0.7270 -3.9399 -1.8027
H 2.8000 -1.0119 0.4068
C -2.3277 -0.3753 2.5876
O -2.0062 -0.3306 -1.7247
H 0.2475 0.5362 2.5201
C 0.1918 -0.4945 2.1558
H 0.8706 2.0496 1.1676
H -2.2346 0.6403 2.9801
H 0.2881 -1.5773 0.3282
C 0.3135 -0.7152 -2.3115

Rotational constants (GHz): 0.281, 0.209, 0.178